**Addition of hydrogen cyanide to the carbonyl group with C#N by substituent (calculated, isolated molecules, 298.15 K, machine-learned potential, ±0.6 kcal/mol)**

| substituent | molecule | product | reaction enthalpy (kcal/mol) |
| --- | --- | --- | --- |
| methyl | CCC(=O)COC(C)=O | CCC(O)(C#N)COC(C)=O | -11.9 |
| trifluoromethyl | CC(=O)OCC(=O)CC(F)(F)F | CC(=O)OCC(O)(C#N)CC(F)(F)F | -11.0 |
| hydroxy | CC(=O)OCC(=O)CO | CC(=O)OCC(O)(C#N)CO | -14.0 |
| methylsulfonyl | CC(=O)OCC(=O)CS(C)(=O)=O | CC(=O)OCC(O)(C#N)CS(C)(=O)=O | -10.1 |
| 4-methoxyphenyl | COc1ccc(CC(=O)COC(C)=O)cc1 | COc1ccc(CC(O)(C#N)COC(C)=O)cc1 | -13.2 |